## Electron affinities of radicals, computed (gas phase, 298.15 K, ±3 kJ/mol)

radical,anion,electron affinity (kJ/mol)
C[N]C(OC1(O)CCCC1)c1nnc(OC(F)(F)F)s1,C[N-]C(OC1(O)CCCC1)c1nnc(OC(F)(F)F)s1,235.5
CNC(OC1([O])CCCC1)c1nnc(OC(F)(F)F)s1,CNC(OC1([O-])CCCC1)c1nnc(OC(F)(F)F)s1,309.0